## Bond dissociation enthalpies, computed (isolated molecules, 298.15 K, machine-learned potential, ±0.02 eV)

### COCC(O)CC(=O)O

| bond | radicals formed | bond dissociation enthalpy (eV) |
| --- | --- | --- |
| C-C | [CH2]OC + O=C(O)C[CH]O | 3.638 |
| C-C | COC[CH]O + [CH2]C(=O)O | 3.646 |
| C-O | methyl radical, [CH3] + [O]CC(O)CC(=O)O | 3.693 |
| C-O | methoxy radical, C[O] + [CH2]C(O)CC(=O)O | 3.768 |
| C-H | COC[C](O)CC(=O)O + hydrogen atom, [H] | 4.087 |
| C-C | [CH2]C(O)COC + O=[C]O | 4.097 |
| C-H | COCC(O)[CH]C(=O)O + hydrogen atom, [H] | 4.174 |
| C-H | CO[CH]C(O)CC(=O)O + hydrogen atom, [H] | 4.201 |
| C-H | [CH2]OCC(O)CC(=O)O + hydrogen atom, [H] | 4.238 |
| C-O | COC[CH]CC(=O)O + hydroxyl radical, [OH] | 4.263 |
| O-H | COCC([O])CC(=O)O + hydrogen atom, [H] | 4.660 |
| C-O | COCC(O)C[C]=O + hydroxyl radical, [OH] | 4.789 |
| O-H | COCC(O)CC([O])=O + hydrogen atom, [H] | 4.824 |

### CC(=O)COC(=O)NCC(=O)O

| bond | radicals formed | bond dissociation enthalpy (eV) |
| --- | --- | --- |
| C-C | acetyl radical, C[C]=O + [CH2]OC(=O)NCC(=O)O | 3.543 |
| C-O | [CH2]C(C)=O + [O]C(=O)NCC(=O)O | 3.594 |
| C-H | CC(=O)COC(=O)N[CH]C(=O)O + hydrogen atom, [H] | 3.641 |
| C-C | methyl radical, [CH3] + O=[C]COC(=O)NCC(=O)O | 3.706 |
| C-C | [CH2]NC(=O)OCC(C)=O + O=[C]O | 3.743 |
| C-H | CC(=O)[CH]OC(=O)NCC(=O)O + hydrogen atom, [H] | 3.864 |
| C-N | CC(=O)COC([NH])=O + [CH2]C(=O)O | 3.994 |
| C-H | [CH2]C(=O)COC(=O)NCC(=O)O + hydrogen atom, [H] | 4.206 |
| C-O | CC(=O)C[O] + O=[C]NCC(=O)O | 4.294 |
| C-N | CC(=O)CO[C]=O + [NH]CC(=O)O | 4.479 |
| N-H | CC(=O)COC(=O)[N]CC(=O)O + hydrogen atom, [H] | 4.768 |
| C-O | CC(=O)COC(=O)NC[C]=O + hydroxyl radical, [OH] | 4.768 |
| O-H | CC(=O)COC(=O)NCC([O])=O + hydrogen atom, [H] | 4.817 |